Distorted molecules: calculated positions (Å), displacements from the relaxed shape (Å), forces (eV/Å, ±0.009) and work on the way back, half of force times distance (eV); atoms in the order of the SMILES, hydrogens last

CCCOCOCN

atom	x (Å)	y (Å)	z (Å)	dx (Å)	dy (Å)	dz (Å)	Fx (eV/Å)	Fy (eV/Å)	Fz (eV/Å)	work (eV)
C1	1.728	-1.137	1.300	0.000	0.000	0.000	-0.029	0.027	-0.002	0.000
C2	1.922	0.363	1.126	0.000	0.000	0.000	0.027	-0.025	-0.003	0.000
C3	0.951	0.967	0.137	0.000	0.000	0.000	-0.017	0.006	0.001	0.000
O4	-0.371	0.786	0.628	0.000	0.000	0.000	0.013	0.024	0.018	0.000
C5	-1.337	1.396	-0.184	0.000	0.000	0.000	-0.004	-0.033	-0.016	0.000
O6	-1.488	0.799	-1.436	0.000	0.000	0.000	-0.006	0.039	-0.003	0.000
C7	-2.098	-0.494	-1.390	0.000	0.000	0.000	0.076	0.040	0.138	0.000
N8	-1.226	-1.599	-1.138	0.000	0.000	0.000	1.285	0.189	2.728	0.000
H9	0.740	-1.353	1.704	0.000	0.000	0.000	0.017	-0.003	0.005	0.000
H10	1.828	-1.656	0.346	0.000	0.000	0.000	0.007	-0.002	-0.006	0.000
H11	2.467	-1.551	1.983	0.000	0.000	0.000	0.007	-0.011	0.011	0.000
H12	1.810	0.869	2.086	0.000	0.000	0.000	-0.006	0.005	0.000	0.000
H13	2.933	0.570	0.769	0.000	0.000	0.000	-0.011	0.000	0.009	0.000
H14	1.141	2.038	0.009	0.000	0.000	0.000	0.005	0.008	0.003	0.000
H15	1.050	0.489	-0.841	0.000	0.000	0.000	0.004	-0.008	-0.009	0.000
H16	-1.066	2.435	-0.381	0.000	0.000	0.000	-0.001	0.002	-0.002	0.000
H17	-2.268	1.339	0.385	0.000	0.000	0.000	0.003	0.003	-0.002	0.000
H18	-2.559	-0.622	-2.365	0.000	0.000	0.000	0.010	-0.028	-0.018	0.000
H19	-2.875	-0.480	-0.622	0.000	0.000	0.000	-0.007	-0.003	-0.002	0.000
H20	-0.707	-1.474	-0.164	0.047	0.011	0.089	-1.474	-0.266	-2.916	0.166
H21	-0.526	-1.675	-1.862	0.000	0.000	0.000	0.103	0.034	0.068	0.000

Sum of the work: 0.166 eV. Energy above the relaxed shape: 0.184 eV

C[S@@](=O)/C=C/c1ccc(C#N)cc1

atom	x (Å)	y (Å)	z (Å)	dx (Å)	dy (Å)	dz (Å)	Fx (eV/Å)	Fy (eV/Å)	Fz (eV/Å)	work (eV)
C1	-4.066	-1.199	-0.591	-0.004	0.000	-0.003	0.893	-0.687	-0.646	0.001
S2	-3.042	-0.410	-1.890	0.021	0.014	-0.022	-0.311	-1.322	0.534	0.018
O3	-3.367	1.018	-1.844	-0.018	-0.009	-0.022	0.207	0.571	0.117	0.006
C4	-1.490	-0.729	-1.036	0.014	-0.049	0.025	-0.520	1.591	-0.585	0.050
C5	-0.768	0.350	-0.739	0.008	-0.038	-0.013	-0.197	1.835	0.552	0.039
C6	0.559	0.383	-0.080	0.009	0.006	0.022	-1.207	0.133	-0.674	0.012
C7	1.120	1.594	0.295	0.003	-0.002	0.018	-0.900	1.313	-0.331	0.006
C8	2.355	1.660	0.869	-0.010	0.010	-0.009	1.062	-0.060	0.836	0.009
C9	3.079	0.470	1.123	0.009	0.001	0.016	-0.643	0.870	-0.448	0.006
C10	4.358	0.495	1.708	-0.004	-0.016	-0.017	0.470	0.284	0.419	0.007
N11	5.388	0.523	2.228	-0.020	-0.022	0.005	0.448	-0.020	0.139	0.004
C12	2.540	-0.732	0.758	0.022	0.027	0.028	-1.616	-0.487	-0.718	0.034
C13	1.263	-0.755	0.159	-0.008	0.045	0.027	1.096	-2.614	-0.050	0.064
H14	-3.915	-0.679	0.322	-0.002	-0.024	-0.020	0.148	0.615	0.700	0.015
H15	-3.773	-2.247	-0.452	-0.001	-0.003	0.036	-0.041	0.223	-0.222	0.004
H16	-5.081	-1.137	-0.904	0.016	-0.008	0.009	-0.761	0.057	-0.289	0.008
H17	-1.187	-1.737	-0.943	0.010	-0.025	-0.001	0.204	-0.906	0.104	-0.012
H18	-1.250	1.381	-0.898	-0.031	0.023	0.026	0.642	-1.680	0.032	0.029
H19	0.537	2.512	0.110	-0.031	0.001	0.012	0.458	-0.486	0.145	0.006
H20	2.788	2.599	1.199	-0.006	0.002	0.029	-0.133	-0.105	-0.207	0.003
H21	3.049	-1.657	0.911	-0.023	0.013	0.002	0.357	-0.308	0.127	0.006
H22	0.877	-1.756	-0.178	0.017	0.000	-0.020	0.342	1.184	0.465	0.002

Sum of the work: 0.316 eV. Energy above the relaxed shape: 0.317 eV

CC(C)(C)CBc1ccncc1

atom	x (Å)	y (Å)	z (Å)	dx (Å)	dy (Å)	dz (Å)	Fx (eV/Å)	Fy (eV/Å)	Fz (eV/Å)	work (eV)
C1	-1.688	-0.302	2.188	0.000	0.000	0.000	-5.745	-2.389	0.671	0.000
C2	-0.453	0.208	2.043	-0.168	-0.069	0.019	10.935	4.524	-1.220	1.086
C3	0.745	-0.707	2.575	0.000	0.000	0.000	-1.600	-0.249	0.034	0.000
C4	-0.190	1.586	2.805	0.000	0.000	0.000	-1.315	-0.926	-0.067	0.000
C5	0.000	0.553	0.540	0.000	0.000	0.000	-1.297	-0.635	0.456	0.000
B6	-0.031	-0.641	-0.467	0.000	0.000	0.000	0.002	0.113	-0.106	0.000
C7	0.250	-0.441	-1.988	0.000	0.000	0.000	0.025	-0.064	0.007	0.000
C8	0.207	-1.528	-2.867	0.000	0.000	0.000	0.003	-0.032	-0.031	0.000
C9	0.458	-1.338	-4.221	0.000	0.000	0.000	0.003	0.039	0.011	0.000
N10	0.747	-0.148	-4.755	0.000	0.000	0.000	-0.008	-0.046	-0.020	0.000
C11	0.791	0.896	-3.922	0.000	0.000	0.000	0.011	0.040	0.011	0.000
C12	0.554	0.801	-2.557	0.000	0.000	0.000	0.006	-0.008	-0.011	0.000
H13	-1.792	-1.244	1.649	0.000	0.000	0.000	-0.214	-0.087	0.022	0.000
H14	-1.904	-0.492	3.240	0.000	0.000	0.000	-0.223	-0.092	0.038	0.000
H15	-2.440	0.393	1.810	0.000	0.000	0.000	-0.231	-0.079	0.021	0.000
H16	0.566	-0.895	3.636	0.000	0.000	0.000	0.106	-0.122	0.053	0.000
H17	1.756	-0.310	2.471	0.000	0.000	0.000	-0.342	0.347	-0.202	0.000
H18	0.698	-1.663	2.053	0.000	0.000	0.000	0.109	-0.138	0.064	0.000
H19	-0.915	2.312	2.435	0.000	0.000	0.000	-0.013	0.160	0.089	0.000
H20	-0.387	1.422	3.866	0.000	0.000	0.000	-0.010	0.152	0.103	0.000
H21	0.806	2.022	2.711	0.000	0.000	0.000	-0.030	-0.447	-0.273	0.000
H22	-0.701	1.316	0.172	0.000	0.000	0.000	-0.011	0.047	-0.149	0.000
H23	0.984	1.037	0.447	0.000	0.000	0.000	-0.122	-0.116	0.495	0.000
H24	-0.272	-1.759	-0.117	0.000	0.000	0.000	-0.025	-0.005	0.001	0.000
H25	-0.020	-2.519	-2.496	0.000	0.000	0.000	0.004	0.023	-0.004	0.000
H26	0.428	-2.172	-4.911	0.000	0.000	0.000	-0.001	-0.007	-0.005	0.000
H27	1.028	1.851	-4.374	0.000	0.000	0.000	-0.006	-0.013	0.006	0.000
H28	0.608	1.692	-1.946	0.000	0.000	0.000	-0.008	0.011	0.007	0.000

Sum of the work: 1.086 eV. Energy above the relaxed shape: 0.993 eV

NC/C(O)=C\C(=O)CCCl

atom	x (Å)	y (Å)	z (Å)	dx (Å)	dy (Å)	dz (Å)	Fx (eV/Å)	Fy (eV/Å)	Fz (eV/Å)	work (eV)
N1	-1.184	-3.113	-1.114	0.053	0.017	-0.003	-1.313	-0.872	3.688	0.048
C2	-0.479	-1.978	-0.570	-0.029	0.022	0.034	2.135	0.302	-2.809	0.075
C3	-1.362	-0.791	-0.559	-0.030	-0.026	-0.014	3.341	3.170	2.169	0.107
O4	-2.546	-1.031	-0.930	0.043	-0.057	0.002	-3.458	1.684	-0.658	0.123
C5	-0.941	0.494	-0.116	-0.007	0.033	0.028	1.662	-3.827	-0.613	0.078
C6	0.463	0.769	0.326	0.042	0.025	0.034	-2.126	-1.687	-0.935	0.082
O7	1.310	-0.122	0.376	-0.007	-0.030	0.035	0.149	0.670	0.212	0.007
C8	0.719	2.180	0.693	0.027	0.000	-0.008	1.591	-0.093	0.030	-0.021
C9	2.135	2.371	1.204	0.020	0.008	0.029	-0.744	0.068	-1.674	0.031
Cl10	2.371	4.052	1.574	-0.026	-0.013	-0.072	0.186	1.061	0.844	0.040
H11	-1.270	-3.856	-0.360	-0.026	0.044	0.103	0.261	0.995	-2.200	0.095
H12	-0.935	-3.386	-2.011	-0.059	0.083	-0.021	0.706	-0.962	-1.303	0.047
H13	0.453	-1.721	-1.197	0.037	0.067	0.030	-1.342	-0.340	0.827	0.024
H14	-0.057	-2.171	0.366	-0.003	0.027	-0.023	0.408	-0.265	1.517	0.022
H15	-2.651	-1.946	-1.177	-0.040	-0.017	-0.013	0.421	-1.279	-0.194	-0.004
H16	-1.620	1.260	-0.164	0.040	-0.003	-0.019	-1.544	1.775	-0.025	0.033
H17	0.497	2.843	-0.114	0.012	0.010	0.035	0.139	0.291	-0.939	0.014
H18	0.048	2.519	1.420	0.061	0.053	-0.065	-1.183	0.144	1.415	0.078
H19	2.831	2.215	0.410	0.002	0.092	0.014	0.397	-0.577	-0.413	0.029
H20	2.343	1.694	1.987	0.014	-0.056	-0.057	0.311	-0.258	1.064	0.021

Sum of the work: 0.928 eV. Energy above the relaxed shape: 0.933 eV

C=C(COC)CO/C=C/C(F)(F)F

atom	x (Å)	y (Å)	z (Å)	dx (Å)	dy (Å)	dz (Å)	Fx (eV/Å)	Fy (eV/Å)	Fz (eV/Å)	work (eV)
C1	3.052	0.308	0.324	0.000	0.000	0.000	0.004	0.020	-0.007	0.000
C2	1.776	0.484	-0.014	0.000	0.000	0.000	-0.047	-0.028	-0.034	0.000
C3	1.298	1.698	-0.749	0.000	0.000	0.000	-0.155	0.265	-0.268	0.000
O4	0.600	1.276	-1.902	0.000	0.000	0.000	-0.419	-0.261	-0.688	0.000
C5	-0.029	2.333	-2.644	-0.041	-0.032	-0.069	2.889	2.557	4.860	0.268
C6	0.734	-0.537	0.311	0.000	0.000	0.000	-0.008	-0.001	-0.009	0.000
O7	-0.275	0.103	1.098	0.000	0.000	0.000	0.010	0.013	0.009	0.000
C8	-1.333	-0.647	1.428	0.000	0.000	0.000	-0.030	0.004	0.019	0.000
C9	-1.546	-1.927	1.111	0.000	0.000	0.000	0.020	0.002	-0.017	0.000
C10	-2.778	-2.624	1.550	0.000	0.000	0.000	0.017	-0.010	-0.001	0.000
F11	-3.512	-3.042	0.506	0.000	0.000	0.000	0.000	-0.005	-0.001	0.000
F12	-3.573	-1.857	2.305	0.000	0.000	0.000	-0.024	0.019	0.012	0.000
F13	-2.493	-3.722	2.269	0.000	0.000	0.000	-0.001	-0.007	0.001	0.000
H14	3.369	-0.559	0.886	0.000	0.000	0.000	0.000	0.006	0.003	0.000
H15	3.808	1.029	0.046	0.000	0.000	0.000	-0.001	-0.007	-0.004	0.000
H16	0.627	2.279	-0.105	0.000	0.000	0.000	-0.016	0.026	0.025	0.000
H17	2.148	2.334	-1.020	0.000	0.000	0.000	-0.001	0.006	0.010	0.000
H18	-0.694	2.892	-1.927	0.000	0.000	0.000	0.201	-0.506	-0.864	0.000
H19	-0.518	1.966	-3.435	0.000	0.000	0.000	-1.706	-1.481	-2.811	0.000
H20	0.772	3.074	-2.917	0.000	0.000	0.000	-0.748	-0.607	-0.219	0.000
H21	0.276	-0.912	-0.607	0.000	0.000	0.000	0.003	0.005	-0.002	0.000
H22	1.163	-1.369	0.873	0.000	0.000	0.000	0.003	0.001	0.001	0.000
H23	-2.045	-0.086	2.017	0.000	0.000	0.000	0.018	-0.012	-0.016	0.000
H24	-0.864	-2.524	0.527	0.000	0.000	0.000	-0.008	-0.001	0.001	0.000

Sum of the work: 0.268 eV. Energy above the relaxed shape: 0.253 eV